Geometry of NC[C@H]1C[C@@H](F)[C@H]2CCSC[C@H]2S1, C9H16FNS2 (calculated, gas phase, Å, at the energy minimum)

29
C9H16FNS2
N -3.40 -1.40 -1.73
C -2.93 -0.20 -1.07
C -1.42 0.05 -1.09
C -1.08 1.38 -0.43
C 0.40 1.67 -0.48
F 0.62 2.94 0.07
C 1.29 0.67 0.25
C 1.09 0.67 1.76
C 2.09 -0.24 2.46
S 1.91 -1.97 1.98
C 2.08 -1.74 0.20
C 1.10 -0.72 -0.38
S -0.60 -1.33 -0.23
H -3.09 -1.42 -2.70
H -3.01 -2.23 -1.29
H -3.27 -0.23 -0.03
H -3.41 0.66 -1.54
H -1.08 0.05 -2.13
H -1.60 2.18 -0.95
H -1.42 1.38 0.61
H 0.73 1.73 -1.52
H 2.32 0.97 0.05
H 0.08 0.33 2.01
H 1.20 1.69 2.13
H 3.11 0.08 2.24
H 1.95 -0.22 3.54
H 1.93 -2.71 -0.26
H 3.10 -1.41 -0.02
H 1.31 -0.64 -1.45

Rotational constants (GHz): 0.855, 0.491, 0.353